# Conformers of CC(C)(C)CC(=N)C(C)(C)C (calculated, gas phase, atoms numbered as in the SMILES, hydrogens last, ±0.1 kcal/mol)

| conformer | shape | relative energy (kcal/mol) |
| --- | --- | --- |
| 1 | C1-C2-C5-C6 50°; C2-C5-C6-N7 46°; C5-C6-C8-C9 -176° | 0.00 |
| 2 | C1-C2-C5-C6 -50°; C2-C5-C6-N7 -51°; C5-C6-C8-C9 -62° | 0.02 |
| 3 | C1-C2-C5-C6 -62°; C2-C5-C6-N7 0°; C5-C6-C8-C9 0° | 1.52 |